Bond strengths, calculated (gas phase, 298.15 K, some bonds left out, ±0.02 eV)

**CCN1CCC(C=C(c2cnncn2)C(C)C)SC1**

bond,radicals formed,bond dissociation enthalpy (eV)
C-H,CCN1CCC(C=C(c2cnn[c]n2)C(C)C)SC1 + [H] (hydrogen atom),4.755
C-H,CCN1CCC([C]=C(c2cnncn2)C(C)C)SC1 + [H] (hydrogen atom),4.678
C-H,CCN1CCC(C=C(c2[c]nncn2)C(C)C)SC1 + [H] (hydrogen atom),4.654
C-C,CCN1CCC(C=[C]C(C)C)SC1 + [c]1cnncn1,4.604
C-H,[CH2]C(C)C(=CC1CCN(CC)CS1)c1cnncn1 + [H] (hydrogen atom),4.381
C-H,[CH2]CN1CCC(C=C(c2cnncn2)C(C)C)SC1 + [H] (hydrogen atom),4.380
C-H,CCN1C[CH]C(C=C(c2cnncn2)C(C)C)SC1 + [H] (hydrogen atom),4.280
C-C,CCN1CC[CH]SC1 + [CH]=C(c1cnncn1)C(C)C,4.090
C-H,CCN1[CH]CC(C=C(c2cnncn2)C(C)C)SC1 + [H] (hydrogen atom),3.990
C-C,CCN1CCC(C=[C]c2cnncn2)SC1 + C[CH]C (isopropyl radical),3.990
C-H,C[CH]N1CCC(C=C(c2cnncn2)C(C)C)SC1 + [H] (hydrogen atom),3.982
C-H,CCN1[CH]SC(C=C(c2cnncn2)C(C)C)CC1 + [H] (hydrogen atom),3.820
C-H,CCN1CCC(C=C([C](C)C)c2cnncn2)SC1 + [H] (hydrogen atom),3.653
C-C,[CH3] (methyl radical) + [CH2]N1CCC(C=C(c2cnncn2)C(C)C)SC1,3.548
C-H,CCN1CC[C](C=C(c2cnncn2)C(C)C)SC1 + [H] (hydrogen atom),3.448
C-N,[CH2]C (ethyl radical) + CC(C)C(=CC1CC[N]CS1)c1cnncn1,3.409
C-C,C[CH]C(=CC1CCN(CC)CS1)c1cnncn1 + [CH3] (methyl radical),3.234

**CCN1CCCC1Br**

bond,radicals formed,bond dissociation enthalpy (eV)
C-H,[CH2]CN1CCCC1Br + [H] (hydrogen atom),4.425
C-H,CCN1C[CH]CC1Br + [H] (hydrogen atom),4.273
C-H,CCN1CCC[C]1Br + [H] (hydrogen atom),4.201
C-H,CCN1[CH]CCC1Br + [H] (hydrogen atom),3.996
C-H,C[CH]N1CCCC1Br + [H] (hydrogen atom),3.981
C-N,[CH2]C (ethyl radical) + BrC1CCC[N]1,3.642
C-C,[CH3] (methyl radical) + [CH2]N1CCCC1Br,3.605
C-Br,CCN1[CH]CCC1 + [Br] (bromine atom),3.073

**CCN1CCCCCC1**

bond,radicals formed,bond dissociation enthalpy (eV)
C-H,[CH2]CN1CCCCCC1 + [H] (hydrogen atom),4.378
C-H,CCN1CC[CH]CCC1 + [H] (hydrogen atom),4.211
C-H,CCN1C[CH]CCCC1 + [H] (hydrogen atom),4.161
C-H,CCN1[CH]CCCCC1 + [H] (hydrogen atom),3.955
C-H,C[CH]N1CCCCCC1 + [H] (hydrogen atom),3.939
C-C,[CH3] (methyl radical) + [CH2]N1CCCCCC1,3.460
C-N,[CH2]C (ethyl radical) + C1CCC[N]CC1,3.368

**CCN1CCCN1**

bond,radicals formed,bond dissociation enthalpy (eV)
C-H,[CH2]CN1CCCN1 + [H] (hydrogen atom),4.415
C-H,CCN1C[CH]CN1 + [H] (hydrogen atom),4.289
C-H,CCN1[CH]CCN1 + [H] (hydrogen atom),4.070
C-H,CCN1CC[CH]N1 + [H] (hydrogen atom),4.061
C-H,C[CH]N1CCCN1 + [H] (hydrogen atom),4.036
C-C,[CH3] (methyl radical) + [CH2]N1CCCN1,3.605
N-H,CCN1CCC[N]1 + [H] (hydrogen atom),3.265
C-N,[CH2]C (ethyl radical) + C1C[N]NC1,2.709

**CCN1CCCNC1**

bond,radicals formed,bond dissociation enthalpy (eV)
C-H,[CH2]CN1CCCNC1 + [H] (hydrogen atom),4.278
C-H,CCN1C[CH]CNC1 + [H] (hydrogen atom),4.261
N-H,CCN1CCC[N]C1 + [H] (hydrogen atom),4.134
C-H,CCN1CC[CH]NC1 + [H] (hydrogen atom),3.998
C-H,CCN1[CH]NCCC1 + [H] (hydrogen atom),3.911
C-H,CCN1[CH]CCNC1 + [H] (hydrogen atom),3.895
C-H,C[CH]N1CCCNC1 + [H] (hydrogen atom),3.894
C-C,[CH3] (methyl radical) + [CH2]N1CCCNC1,3.429
C-N,[CH2]C (ethyl radical) + C1C[N]CNC1,3.407

**CCN1CCSC1C**

bond,radicals formed,bond dissociation enthalpy (eV)
C-H,[CH2]CN1CCSC1C + [H] (hydrogen atom),4.338
C-H,[CH2]C1SCCN1CC + [H] (hydrogen atom),4.336
C-H,CCN1[CH]CSC1C + [H] (hydrogen atom),4.005
C-H,C[CH]N1CCSC1C + [H] (hydrogen atom),3.992
C-H,CCN1C[CH]SC1C + [H] (hydrogen atom),3.974
C-H,CCN1CCS[C]1C + [H] (hydrogen atom),3.813
C-C,[CH3] (methyl radical) + [CH2]N1CCSC1C,3.547
C-C,CCN1[CH]SCC1 + [CH3] (methyl radical),3.436
C-N,[CH2]C (ethyl radical) + CC1[N]CCS1,3.323